Relaxed molecules, computed positions (pm). Atoms in no particular order

28
C13H12O2S
H -72.0 -144.5 375.7
S 192.6 120.2 -124.2
C -21.5 59.5 -285.6
H 357.1 69.3 34.9
H 314.8 -74.3 -60.0
H 163.3 161.7 190.6
C 41.3 18.8 293.9
C 131.5 58.4 196.1
C 46.8 -205.8 207.8
H -106.2 -35.7 -11.0
C -1.5 -113.6 299.8
H -359.7 53.0 45.5
O -245.2 143.0 -247.1
C -302.8 70.3 -44.1
C 180.2 -33.7 103.1
O 108.8 -119.5 -194.2
C 274.6 10.5 -5.1
C 137.3 -165.9 109.7
C -170.4 23.9 -73.6
H 4.1 91.0 365.1
H -433.0 194.4 -176.6
H 6.1 158.5 -322.4
H 173.1 -237.1 36.6
H 13.9 -308.7 211.6
C 92.0 -0.7 -205.9
C -141.1 70.7 -197.4
H -41.5 -5.4 -370.8
C -342.9 141.3 -152.1

SMILES: O=C(Cc1ccco1)SCc1ccccc1

---

16
C4H8FNOSi
H 215.2 -204.8 14.8
F 122.2 -330.3 -174.6
Si -84.2 219.6 165.1
H 28.6 191.4 255.4
C 92.6 -195.3 -166.6
H -14.0 -181.7 -183.7
H -51.1 332.5 76.5
O 4.8 76.9 -142.6
H -210.0 89.5 -1.2
H -204.3 251.9 244.2
N 90.9 -46.0 32.1
C -8.4 33.7 -30.2
C -122.5 67.5 59.8
H 147.6 -143.1 -244.8
H -143.5 -15.4 127.3
C 135.9 -146.4 -31.4

SMILES: O=C(C[SiH3])/N=C\CF